Molecules relaxed and distorted, calculated positions (pm). Atoms in the order of the SMILES, hydrogens last

**CC(C)(C)[SiH2]CC#N**

146 zJ higher:
21
positions
C -125.2 -93.6 48.7
C 19.7 -50.4 53.7
C 35.7 58.9 146.7
C 100.1 -176.2 82.7
Si 71.4 9.0 -116.9
C -2.7 179.5 -160.9
C -142.4 188.1 -153.9
N -256.6 191.4 -147.6
H -155.0 -133.0 155.1
H -161.2 -171.7 -26.1
H -198.4 -6.8 30.6
H 23.1 24.4 254.0
H 147.5 92.0 151.3
H -23.3 149.0 132.8
H 83.3 -261.2 10.8
H 76.1 -210.2 183.1
H 209.4 -143.8 91.4
H 25.2 -84.3 -228.4
H 213.9 11.1 -130.6
H 38.9 202.5 -263.1
H 49.5 250.6 -102.4

Relaxed:
21
positions
C -132.3 -93.9 51.8
C 15.4 -53.6 48.5
C 40.5 58.0 150.2
C 101.4 -175.3 84.4
Si 66.1 3.8 -123.1
C 1.3 177.3 -164.7
C -143.2 188.8 -156.0
N -258.6 194.0 -146.9
H -157.7 -130.6 151.7
H -153.6 -173.9 -19.3
H -198.4 -10.3 29.1
H 17.7 22.2 250.8
H 144.7 90.8 149.7
H -22.9 144.7 131.3
H 87.1 -257.1 13.5
H 73.5 -212.2 183.3
H 207.6 -150.6 86.7
H 18.3 -89.9 -226.8
H 213.4 15.1 -131.2
H 32.9 203.2 -265.9
H 46.9 249.4 -96.8

**C=C[C@H](OC/C=C/F)c1ccc(C#N)cc1**

360 zJ higher:
28
positions
C 94.8 36.4 -311.5
C 100.8 -75.7 -231.1
C 91.6 -80.4 -90.8
O -4.7 -175.2 -52.0
C 2.3 -226.0 87.4
C -92.9 -325.0 102.2
C -203.5 -300.1 187.1
F -289.3 -403.9 205.9
C 49.5 50.8 -25.7
C -84.2 81.1 -27.6
C -116.4 214.6 31.8
C -18.8 305.1 78.9
C -62.5 432.0 133.4
N -95.4 526.9 172.6
C 115.8 266.5 71.7
C 148.6 135.0 19.1
H 81.2 138.1 -264.8
H 109.0 19.8 -414.3
H 118.4 -178.3 -278.8
H 187.4 -110.1 -46.7
H 100.1 -264.0 103.3
H -15.1 -129.2 149.5
H -99.2 -423.0 54.4
H -221.0 -214.1 251.9
H -159.8 24.2 -65.5
H -220.5 235.2 21.2
H 190.5 330.2 121.5
H 253.5 107.9 33.5

Relaxed:
28
positions
C 98.7 31.1 -311.5
C 103.7 -78.1 -235.7
C 93.1 -81.0 -85.8
O -1.0 -182.6 -54.6
C 3.3 -220.2 82.3
C -99.3 -325.5 105.1
C -199.8 -305.1 188.8
F -292.4 -398.9 212.5
C 53.6 52.0 -26.1
C -80.4 90.7 -26.2
C -118.0 213.7 25.2
C -20.8 299.8 77.1
C -59.4 427.2 130.5
N -90.9 529.9 173.7
C 113.5 261.8 77.6
C 149.6 137.9 26.3
H 84.8 129.5 -268.9
H 108.7 24.2 -418.8
H 117.2 -175.7 -280.8
H 191.1 -109.7 -44.6
H 103.5 -257.9 105.8
H -16.0 -133.8 146.8
H -90.9 -419.3 52.1
H -217.0 -214.6 245.2
H -154.6 23.2 -66.4
H -221.6 244.2 25.4
H 187.8 328.7 118.4
H 253.6 108.0 26.9

**N#CC[C@H](N=O)c1ccc(F)cc1**

168 zJ higher:
20
positions
N -271.5 159.5 -150.4
C -185.8 187.3 -77.9
C -79.1 218.9 16.6
C -52.8 98.9 107.4
N 43.9 130.8 218.1
O 98.5 237.5 206.2
C 2.3 -21.1 34.8
C -75.4 -135.0 16.6
C -25.7 -244.5 -52.9
C 103.1 -237.9 -102.5
F 152.3 -343.3 -169.1
C 183.4 -126.5 -86.0
C 131.9 -17.7 -16.8
H -108.0 305.6 75.8
H 11.0 245.4 -38.4
H -144.0 69.7 159.7
H -206.5 -138.9 67.4
H -84.9 -333.4 -68.6
H 283.7 -126.1 -126.1
H 193.8 69.9 -2.7

Relaxed:
20
positions
N -271.5 159.5 -150.4
C -185.8 187.3 -77.9
C -79.1 218.9 16.6
C -52.8 98.9 107.4
N 43.9 130.8 218.1
O 98.5 237.5 206.2
C 2.3 -21.1 34.8
C -75.4 -135.0 16.6
C -25.7 -244.5 -52.9
C 103.1 -237.9 -102.5
F 152.3 -343.3 -169.1
C 183.4 -126.5 -86.0
C 131.9 -17.7 -16.8
H -108.0 305.6 75.8
H 11.0 245.4 -38.4
H -144.0 69.7 159.7
H -176.3 -138.0 55.7
H -84.9 -333.4 -68.6
H 283.7 -126.1 -126.1
H 193.8 69.9 -2.7